Distorted molecules: calculated positions (Å), relaxed positions (Å), forces (eV/Å, ±0.009) and work on the way back, half of force times distance (eV); atoms in the order of the SMILES, hydrogens last

Nc1ccc(-c2cc([C@H]3CO3)on2)cc1:

atom x y z x0 y0 z0 Fx Fy Fz work
N1 0.039 0.150 -5.016 0.039 0.150 -5.016 -0.015 0.031 0.034 0.000
C2 0.012 -0.036 -3.636 0.012 -0.036 -3.636 -0.003 0.009 -0.021 0.000
C3 -0.254 1.030 -2.777 -0.254 1.030 -2.777 0.016 -0.053 0.014 0.000
C4 -0.224 0.847 -1.402 -0.224 0.847 -1.402 -0.007 0.066 0.001 0.000
C5 0.073 -0.397 -0.848 0.073 -0.397 -0.848 -0.151 0.359 0.089 0.000
C6 0.101 -0.583 0.605 0.101 -0.583 0.605 2.802 -6.119 -5.974 0.000
C7 -0.194 0.032 1.649 -0.323 0.325 1.621 -8.395 20.566 -5.317 3.629
C8 -0.092 -0.351 2.768 -0.092 -0.351 2.768 1.875 -5.650 10.076 0.000
C9 -0.292 -0.010 4.184 -0.292 -0.010 4.184 -0.128 0.439 -0.215 0.000
C10 0.413 1.129 4.782 0.413 1.129 4.782 -0.002 0.029 -0.079 0.000
O11 -0.962 1.225 4.408 -0.962 1.225 4.408 0.013 -0.035 0.094 0.000
O12 0.423 -1.563 2.508 0.423 -1.563 2.508 1.344 -3.386 0.765 0.000
N13 0.547 -1.705 1.126 0.547 -1.705 1.126 1.009 -2.509 0.074 0.000
C14 0.341 -1.463 -1.713 0.341 -1.463 -1.713 -0.008 -0.009 0.153 0.000
C15 0.311 -1.286 -3.084 0.311 -1.286 -3.084 0.001 0.013 -0.008 0.000
H16 -0.124 -0.682 -5.555 -0.124 -0.682 -5.555 0.001 -0.025 -0.014 0.000
H17 -0.516 0.922 -5.347 -0.516 0.922 -5.347 0.011 -0.007 0.006 0.000
H18 -0.479 2.005 -3.188 -0.479 2.005 -3.188 -0.004 0.018 0.000 0.000
H19 -0.429 1.690 -0.757 -0.429 1.690 -0.757 -0.009 -0.021 0.031 0.000
H20 -0.755 1.303 1.524 -0.755 1.303 1.524 1.653 -3.632 0.365 0.000
H21 -0.595 -0.828 4.825 -0.595 -0.828 4.825 -0.004 -0.052 -0.095 0.000
H22 1.095 1.697 4.162 1.095 1.697 4.162 -0.014 0.003 0.007 0.000
H23 0.599 1.135 5.847 0.599 1.135 5.847 0.003 -0.020 0.002 0.000
H24 0.567 -2.434 -1.296 0.567 -2.434 -1.296 0.006 -0.017 0.004 0.000
H25 0.521 -2.121 -3.740 0.521 -2.121 -3.740 0.003 0.006 0.013 0.000

Sum of the work: 3.629 eV. Energy above the relaxed shape: 3.876 eV

CN(C)Cc1cccc(C(=O)O)c1:

atom x y z x0 y0 z0 Fx Fy Fz work
C1 -2.709 -1.135 2.522 -2.588 -1.068 2.396 12.287 -5.877 1.353 0.461
N2 -1.404 -0.355 1.701 -1.421 -0.430 1.815 0.703 -1.551 5.403 0.360
C3 -0.120 -1.046 2.289 -0.208 -1.011 2.367 -0.964 3.246 1.533 0.159
C4 -1.473 -0.511 0.248 -1.446 -0.567 0.367 -4.460 -6.114 5.520 0.439
C5 -0.436 0.081 -0.313 -0.379 0.258 -0.302 5.217 9.113 -2.288 0.943
C6 -0.360 1.574 0.075 -0.240 1.611 0.015 5.970 -2.899 -6.941 0.513
C7 0.678 2.443 -0.625 0.729 2.389 -0.605 -4.626 -10.032 1.436 0.167
C8 1.516 1.858 -1.464 1.577 1.828 -1.555 4.773 0.765 -4.893 0.357
C9 1.444 0.506 -1.856 1.444 0.480 -1.875 -0.988 -0.579 1.351 -0.005
C10 2.240 -0.191 -2.913 2.317 -0.176 -2.876 1.886 1.928 2.582 0.135
O11 2.184 -1.370 -3.093 2.239 -1.333 -3.206 -0.043 -0.311 -1.374 0.071
O12 3.287 0.643 -3.304 3.236 0.659 -3.406 0.129 -3.067 -3.572 0.154
C13 0.582 -0.380 -1.147 0.471 -0.300 -1.247 -0.965 -0.083 -1.948 0.148
H14 -2.578 -0.932 3.601 -2.572 -0.938 3.477 0.127 -0.496 -0.803 0.052
H15 -2.482 -2.240 2.112 -2.626 -2.147 2.179 -1.314 2.237 1.475 0.248
H16 -3.379 -0.665 2.155 -3.493 -0.606 2.005 -9.099 5.157 -4.514 1.009
H17 -0.239 -0.898 3.539 -0.205 -0.881 3.447 0.806 -0.125 -3.579 0.177
H18 0.725 -0.400 1.765 0.665 -0.512 1.954 -1.256 -1.755 1.688 0.295
H19 -0.020 -2.130 2.144 -0.131 -2.088 2.146 -0.158 0.204 -0.479 0.013
H20 -1.381 -1.569 0.207 -1.338 -1.620 0.059 -0.176 -1.618 -1.295 0.133
H21 -2.513 -0.339 0.261 -2.428 -0.232 0.024 -1.268 1.137 -2.260 0.275
H22 -0.825 2.068 0.777 -0.893 2.041 0.763 -3.181 1.728 3.575 0.060
H23 0.736 3.315 -0.325 0.825 3.435 -0.351 0.665 8.397 2.525 0.501
H24 2.411 2.556 -2.050 2.332 2.425 -2.043 -2.756 -2.066 1.744 0.250
H25 3.711 0.086 -4.112 3.734 0.129 -4.039 -1.075 1.934 2.762 0.130
H26 0.589 -1.401 -1.602 0.397 -1.346 -1.510 -0.234 0.729 1.001 0.089

Sum of the work: 7.133 eV. Energy above the relaxed shape: 7.332 eV

NC(=O)COCOC[C@H]1CO1:

atom x y z x0 y0 z0 Fx Fy Fz work
N1 -0.764 0.442 -2.288 -0.770 0.457 -2.286 -0.821 0.276 1.702 0.006
C2 0.518 0.407 -2.586 0.548 0.435 -2.571 3.771 0.531 -2.032 0.049
O3 1.008 0.188 -3.742 1.009 0.235 -3.680 -1.526 0.460 3.267 0.111
C4 1.525 0.693 -1.377 1.472 0.624 -1.384 -5.592 -5.232 1.094 0.325
O5 0.789 1.235 -0.254 0.765 1.171 -0.286 -1.737 0.231 -3.737 0.073
C6 1.350 1.016 0.920 1.409 0.987 0.940 3.083 0.243 1.194 0.099
O7 1.443 -0.344 1.245 1.404 -0.344 1.374 -2.316 -0.279 2.083 0.180
C8 0.155 -0.788 1.882 0.164 -0.784 1.899 2.523 1.166 -0.346 0.011
C9 -0.854 -0.928 0.883 -0.905 -0.975 0.864 -2.615 -0.576 -2.085 0.100
C10 -2.274 -1.001 1.237 -2.312 -1.016 1.261 -0.734 0.573 0.307 0.013
O11 -1.786 0.206 0.628 -1.767 0.141 0.617 1.030 -0.946 0.251 0.039
H12 -1.418 0.371 -3.017 -1.414 0.362 -3.050 -0.637 -0.213 -0.955 0.015
H13 -1.123 0.687 -1.356 -1.102 0.672 -1.360 0.596 -0.205 -0.633 0.009
H14 1.918 -0.351 -1.143 1.887 -0.355 -1.132 -0.528 1.216 0.043 0.006
H15 2.298 1.218 -1.638 2.287 1.280 -1.693 4.036 3.512 -1.624 0.131
H16 0.876 1.669 1.665 0.880 1.625 1.648 -0.116 -0.577 -0.015 0.013
H17 2.395 1.313 0.777 2.461 1.266 0.870 0.282 0.085 0.846 0.047
H18 -0.219 -0.137 2.647 -0.202 -0.081 2.655 0.276 0.908 0.418 0.029
H19 0.380 -1.692 2.374 0.376 -1.739 2.377 0.344 -1.303 0.225 0.030
H20 -0.566 -1.467 -0.028 -0.606 -1.506 -0.033 -0.081 0.399 0.250 -0.007
H21 -2.612 -0.854 2.265 -2.574 -0.870 2.301 0.361 -0.087 -0.086 0.006
H22 -3.018 -1.532 0.651 -3.015 -1.584 0.668 0.405 -0.179 -0.169 0.004

Sum of the work: 1.290 eV. Energy above the relaxed shape: 1.266 eV

C=C[C@H](N/C=C\C1CC1)N(C)C:

atom x y z x0 y0 z0 Fx Fy Fz work
C1 -1.356 -2.759 1.465 -1.364 -2.743 1.483 -1.557 -0.411 2.331 0.024
C2 -1.930 -1.572 1.561 -1.916 -1.533 1.519 0.330 1.835 -1.938 0.079
C3 -1.678 -0.452 0.501 -1.660 -0.430 0.525 1.629 0.348 2.788 0.052
N4 -0.518 -0.748 -0.291 -0.512 -0.731 -0.303 -0.060 -0.006 -0.028 0.000
C5 -0.414 -0.238 -1.564 -0.412 -0.268 -1.598 0.668 -0.631 -0.343 0.016
C6 0.713 -0.184 -2.282 0.733 -0.161 -2.294 1.398 0.531 -0.855 0.025
C7 2.079 -0.517 -1.707 2.054 -0.494 -1.706 -1.614 1.635 -0.409 0.039
C8 3.241 0.388 -1.920 3.217 0.428 -1.926 -1.299 1.826 -1.145 0.056
C9 2.619 0.326 -0.589 2.591 0.342 -0.563 -0.677 0.514 1.684 0.035
N10 -1.644 0.870 1.213 -1.644 0.848 1.236 0.705 -1.362 1.737 0.035
C11 -1.653 1.988 0.335 -1.675 1.982 0.329 -2.380 -0.579 -1.013 0.031
C12 -0.478 0.994 2.192 -0.528 0.967 2.158 -2.146 -2.165 -1.972 0.116
H13 -1.641 -3.499 2.231 -1.616 -3.487 2.224 0.440 0.191 -0.599 0.009
H14 -0.684 -2.997 0.710 -0.664 -3.016 0.706 0.982 -0.407 -1.122 0.016
H15 -2.649 -1.239 2.284 -2.627 -1.276 2.295 -0.150 -0.355 0.474 0.008
H16 -2.506 -0.365 -0.125 -2.516 -0.376 -0.153 -1.409 -0.083 -1.230 0.025
H17 0.355 -0.844 0.211 0.365 -0.838 0.183 -0.145 0.011 -0.067 0.000
H18 -1.329 -0.027 -2.063 -1.361 -0.026 -2.061 -0.753 0.257 -0.075 0.012
H19 0.680 0.159 -3.344 0.678 0.141 -3.329 -0.127 -0.350 1.061 0.011
H20 2.313 -1.519 -1.690 2.305 -1.547 -1.656 0.454 -2.149 0.222 0.032
H21 3.000 1.280 -2.514 3.028 1.322 -2.501 0.275 -0.383 0.280 -0.002
H22 4.196 0.003 -2.090 4.195 -0.007 -2.062 1.199 -0.632 -0.072 0.002
H23 1.987 1.154 -0.197 1.985 1.179 -0.246 0.574 -0.600 -0.698 0.009
H24 3.163 -0.153 0.211 3.149 -0.149 0.220 0.121 -0.172 -0.026 -0.001
H25 -2.529 1.893 -0.376 -2.529 1.893 -0.342 0.814 0.092 0.684 0.012
H26 -1.812 2.884 0.882 -1.790 2.896 0.909 0.010 0.835 0.530 0.012
H27 -0.796 2.062 -0.261 -0.765 2.071 -0.278 1.606 0.308 -0.989 0.035
H28 -0.625 1.861 2.734 -0.653 1.872 2.751 -0.166 1.751 1.067 0.021
H29 0.426 1.024 1.632 0.444 1.032 1.648 1.128 0.094 -0.269 0.008
H30 -0.505 0.130 2.853 -0.508 0.114 2.834 0.148 0.059 -0.006 -0.001

Sum of the work: 0.715 eV. Energy above the relaxed shape: 0.715 eV